Conformers, computed (gas phase, atoms numbered as in the SMILES, hydrogens last, from a machine-learned potential, ±0.1 kcal/mol)

**OB(O)[C@@H]1Cc2nc[nH]c2C[C@]1(OC(F)(F)F)B(O)O**

conformer: shape, ΔE (kcal/mol)
1: H21-O1-B2-O3 175°; O1-B2-O3-H22 -1°; O1-B2-C4-C5 168°; C11-C12-O13-C14 -57°; C12-O13-C14-F15 -34°; hydrogen bond O1-H···O13 1.98 Å, 0.00
2: H21-O1-B2-O3 179°; O1-B2-O3-H22 174°; O1-B2-C4-C5 -11°; C11-C12-O13-C14 -58°; C12-O13-C14-F15 -155°; hydrogen bond O3-H···O13 1.98 Å, 3.49
3: H21-O1-B2-O3 -1°; O1-B2-O3-H22 -2°; O1-B2-C4-C5 145°; C11-C12-O13-C14 -52°; C12-O13-C14-F15 81°, 4.71
4: H21-O1-B2-O3 -176°; O1-B2-O3-H22 180°; O1-B2-C4-C5 20°; C11-C12-O13-C14 -163°; C12-O13-C14-F15 180°; hydrogen bond O3-H···O20 2.04 Å, 5.10
5: H21-O1-B2-O3 -1°; O1-B2-O3-H22 -2°; O1-B2-C4-C5 -45°; C11-C12-O13-C14 -157°; C12-O13-C14-F15 -59°, 7.99

**OB(O)[C@@H]1Cc2sncc21**

1: H11-O1-B2-O3 -179°; O1-B2-O3-H12 -1°; O1-B2-C4-C5 78°, 0.00
2: H11-O1-B2-O3 -2°; O1-B2-O3-H12 180°; O1-B2-C4-C5 3°, 1.11
3: H11-O1-B2-O3 -2°; O1-B2-O3-H12 1°; O1-B2-C4-C5 2°, 3.37

**OB(O)[C@@H]1N[C@@H](F)C[C@@H]1COc1cncs1**

1: H17-O1-B2-O3 4°; O1-B2-O3-H18 176°; O1-B2-C4-N5 -154°; C8-C9-C10-O11 -180°; C9-C10-O11-C12 169°, 0.00
2: H17-O1-B2-O3 -176°; O1-B2-O3-H18 -175°; O1-B2-C4-N5 -162°; C8-C9-C10-O11 -55°; C9-C10-O11-C12 -179°, 3.80
3: H17-O1-B2-O3 2°; O1-B2-O3-H18 -177°; O1-B2-C4-N5 20°; C8-C9-C10-O11 61°; C9-C10-O11-C12 78°, 6.17
4: H17-O1-B2-O3 168°; O1-B2-O3-H18 1°; O1-B2-C4-N5 -5°; C8-C9-C10-O11 -165°; C9-C10-O11-C12 178°, 7.51
5: H17-O1-B2-O3 1°; O1-B2-O3-H18 0°; O1-B2-C4-N5 9°; C8-C9-C10-O11 178°; C9-C10-O11-C12 167°, 9.39

**OB(O)[C@@H]1N[C@H](F)C[C@H]1COc1cncs1**

1: H17-O1-B2-O3 -178°; O1-B2-O3-H18 1°; O1-B2-C4-N5 12°; C8-C9-C10-O11 -65°; C9-C10-O11-C12 178°; hydrogen bond O1-H···N5 2.23 Å, 0.00
2: H17-O1-B2-O3 -1°; O1-B2-O3-H18 -178°; O1-B2-C4-N5 173°; C8-C9-C10-O11 57°; C9-C10-O11-C12 -180°; hydrogen bond O3-H···N5 2.20 Å, 1.11
3: H17-O1-B2-O3 173°; O1-B2-O3-H18 2°; O1-B2-C4-N5 30°; C8-C9-C10-O11 -176°; C9-C10-O11-C12 -174°, 1.58
4: H17-O1-B2-O3 1°; O1-B2-O3-H18 -3°; O1-B2-C4-N5 125°; C8-C9-C10-O11 -63°; C9-C10-O11-C12 -180°, 7.22
5: H17-O1-B2-O3 2°; O1-B2-O3-H18 0°; O1-B2-C4-N5 21°; C8-C9-C10-O11 53°; C9-C10-O11-C12 178°, 10.33

**OB(O)[C@@H]1NC[C@@H]2CC[C@@H](CSc3ccccc3)CN[C@@H]21**

1: H22-O1-B2-O3 -180°; O1-B2-O3-H23 -1°; O1-B2-C4-N5 -24°; C9-C10-C11-S12 -169°; C10-C11-S12-C13 -85°; hydrogen bond N20-H···O3 2.28 Å, 0.00
2: H22-O1-B2-O3 -1°; O1-B2-O3-H23 180°; O1-B2-C4-N5 158°; C9-C10-C11-S12 -171°; C10-C11-S12-C13 177°; hydrogen bond O3-H···N5 2.30 Å; hydrogen bond N20-H···O1 2.23 Å, 0.53
3: H22-O1-B2-O3 -178°; O1-B2-O3-H23 168°; O1-B2-C4-N5 -41°; C9-C10-C11-S12 -65°; C10-C11-S12-C13 88°; hydrogen bond O3-H···N20 1.93 Å, 1.60
4: H22-O1-B2-O3 -176°; O1-B2-O3-H23 180°; O1-B2-C4-N5 180°; C9-C10-C11-S12 -64°; C10-C11-S12-C13 93°; hydrogen bond O3-H···N5 2.07 Å, 3.41
5: H22-O1-B2-O3 5°; O1-B2-O3-H23 -3°; O1-B2-C4-N5 -163°; C9-C10-C11-S12 -71°; C10-C11-S12-C13 174°, 8.76

**OB(O)[C@@H]1NC[C@@H]2CC[C@@H](CSc3ccccc3)CN[C@H]21**

1: H22-O1-B2-O3 -2°; O1-B2-O3-H23 178°; O1-B2-C4-N5 159°; C9-C10-C11-S12 -162°; C10-C11-S12-C13 67°, 0.00
2: H22-O1-B2-O3 0°; O1-B2-O3-H23 1°; O1-B2-C4-N5 -169°; C9-C10-C11-S12 -177°; C10-C11-S12-C13 57°, 3.96
3: H22-O1-B2-O3 0°; O1-B2-O3-H23 1°; O1-B2-C4-N5 -171°; C9-C10-C11-S12 -164°; C10-C11-S12-C13 -127°, 4.22
4: H22-O1-B2-O3 1°; O1-B2-O3-H23 1°; O1-B2-C4-N5 -172°; C9-C10-C11-S12 -62°; C10-C11-S12-C13 179°, 5.13
5: H22-O1-B2-O3 4°; O1-B2-O3-H23 -3°; O1-B2-C4-N5 77°; C9-C10-C11-S12 -174°; C10-C11-S12-C13 58°, 6.59